# Isomers (calculated, gas phase, 298.15 K)

## C12H15N (±0.2 kcal/mol)

isomer: ΔH relative to the lowest isomer listed (kcal/mol)
Cc1ccc([C@H]2N[C@H]2C2CC2)cc1: 0.2
Cc1ccc([C@H]2N[C@@H]2C2CC2)cc1: 0.0

## C13H15NO3 (±0.7 kcal/mol)

C=CO[C@H](/C=C\NC(C)=O)Oc1ccccc1: 7.8
C=CO[C@H](/C=C/c1ccc(N)cc1)OC(C)=O: 0.0